## Tautomeric equilibria (calculated, gas phase, 298.15 K, ±0.014 eV)

| tautomer A | tautomer B | ΔH (A to B) (eV) | ΔG (A to B) (eV) |
| --- | --- | --- | --- |
| O=C(S)CF | OC(=S)CF | 0.240 | 0.246 |
| O=C(S)CF | OC(S)=CF | 0.783 | 0.781 |
| O=C(CCO)OCO | OCC=C(O)OCO | 1.056 | 1.047 |
| O=C1CCC(Cl)N1 | OC1=NC(Cl)CC1 | 0.545 | 0.549 |
| O=C1CCC(Cl)N1 | OC1=CCC(Cl)N1 | 1.109 | 1.108 |
| COCC(=O)OCO | COC=C(O)OCO | 1.092 | 1.081 |
| COC(=O)OCC=O | COC(=O)OC=CO | 0.267 | 0.260 |
| C#CC=CC=C=O | C#CC=CC#CO | 1.417 | 1.380 |
| O=C(O)CNCC1CC1 | OC(O)=CNCC1CC1 | 0.932 | 0.915 |
| O=C(O)NO | O=NC(O)O | 1.482 | 1.461 |
| O=C(O)NO | ON=C(O)O | 0.412 | 0.387 |